Electron affinities of radicals, computed (isolated molecules, 298.15 K, machine-learned potential, ±0.03 eV):

radical: anion, electron affinity (eV)
COC([O])C[SiH3]: COC([O-])C[SiH3], 2.591
[CH2]C(=O)Oc1cccc(C(=O)CCN)c1: [CH2-]C(=O)Oc1cccc(C(=O)CCN)c1, 2.408
CC(=O)Oc1cccc(C(=O)[CH]CN)c1: CC(=O)Oc1cccc(C(=O)[CH-]CN)c1, 2.282
CC(=O)Oc1cccc(C(=O)CC[NH])c1: CC(=O)Oc1cccc(C(=O)CC[NH-])c1, 1.250